Computed enthalpies of isomers (isolated molecules, 298.15 K)

**C13H14FNO3S (±0.8 kcal/mol)**

isomer,relative enthalpy (kcal/mol)
C[C@@H]1S[C@H](C(=O)Nc2cccc(C=O)c2F)C[C@@H]1O,0.0
N#Cc1c(F)cc(S(=O)(=O)C2CCCC2)cc1CO,26.6

**C12H16N2O (±0.2 kcal/mol)**

isomer,relative enthalpy (kcal/mol)
CC(C)c1c(/C=N\O)ncc2c1C[C@@H]2C,0.0
CC(C)c1c(/C=N/O)ncc2c1C[C@@H]2C,0.2

**C11H14N2O2 (±0.2 kcal/mol)**

isomer,relative enthalpy (kcal/mol)
C/N=C(\CC(=O)OC)c1ccc(N)cc1,0.0
C/N=C(/CC(=O)OC)c1ccc(N)cc1,1.1

**C4H8ClNO (±0.17 kcal/mol)**

isomer,relative enthalpy (kcal/mol)
CN(C)[C@@H]1O[C@H]1Cl,0.0
CN(C)[C@@H]1O[C@@H]1Cl,1.3

**C9H13NO4 (±0.2 kcal/mol)**

isomer,relative enthalpy (kcal/mol)
CC(=O)N[C@@H]1CC[C@@H](CC(=O)O)C1=O,0.0
CC(=O)N[C@@H]1CC[C@H](CC(=O)O)C1=O,0.9

**C10H12O2 (±0.2 kcal/mol)**

isomer,relative enthalpy (kcal/mol)
COC/C=C\Oc1ccccc1,0.0
COC/C=C/Oc1ccccc1,0.1

**C15H20N2O (±0.3 kcal/mol)**

isomer,relative enthalpy (kcal/mol)
O=C(Nc1ccccc1)[C@@]12CCC[C@@H]1CCCN2,0.0
O=C(Nc1ccccc1)[C@@]12CCC[C@H]1CCCN2,0.9

**C7H14O2 (±0.19 kcal/mol)**

isomer,relative enthalpy (kcal/mol)
CO[C@@H]1CCC[C@@H](C)O1,0.0
CO[C@@H]1CCC[C@H](C)O1,1.1